# Computed geometry and vibrations (isolated molecules, Å, at the energy minimum)

## C=C/C=C(/C(=O)O)C(=O)C=C, C8H8O3

19
C=C/C=C(/C(=O)O)C(=O)C=C
H -2.1911 0.2748 3.2772
C -2.2189 0.4859 2.2188
H 1.3201 1.0888 -2.5665
C -0.2276 0.4605 -0.9089
O 0.5013 1.3234 -3.0477
H -2.1080 1.0698 -0.3295
H 0.2830 -1.7970 0.5658
C -1.1932 0.6063 0.0251
C -0.5415 1.0487 -2.2673
H -0.2207 -0.0495 1.8802
C 2.3927 -1.7768 0.6331
C 1.1988 -1.3198 0.2496
H -3.1479 0.8531 1.8039
H 2.4821 -2.6390 1.2766
C -1.1433 0.3009 1.4403
H 3.2955 -1.2860 0.2979
C 1.0984 -0.1571 -0.6667
O 2.0913 0.2439 -1.2674
O -1.6711 1.2691 -2.6145

Frequencies (harmonic, cm-1): 48, 81, 96, 105, 167, 205, 241, 286, 344, 354, 400, 431, 432, 535, 657, 673, 704, 747, 790, 827, 843, 959, 966, 977, 981, 1000, 1018, 1041, 1083, 1157, 1239, 1260, 1321, 1333, 1380, 1446, 1453, 1466, 1620, 1646, 1672, 1694, 1818, 3152, 3159, 3159, 3195, 3206, 3252, 3260, 3482
Zero-point energy: 3.928 eV
Entropy at 298.15 K (vibrations below 60 cm^-1 counted as 60): 431.2 J/(mol K)
Rotational constants (GHz): 1.147, 1.025, 0.567

## C=C/C=C(\C(=O)O)C(=O)C=C, C8H8O3

19
C=C/C=C(\C(=O)O)C(=O)C=C
C 0.8867 -1.1351 0.2605
H 1.9442 0.4025 -0.9401
C 2.7901 -1.5008 -1.2301
O -0.8637 -1.7142 2.4523
C -1.7354 1.6457 -0.0925
H -0.0483 0.8409 -1.1243
O -1.6509 0.3525 2.4681
C -0.9803 -0.4944 1.9362
C -0.6132 0.7379 -0.2045
O 0.9810 -2.2668 0.7293
H -2.3590 1.5880 0.7848
C 1.9088 -0.6497 -0.7022
H -0.2273 -2.2232 1.9052
H 3.5524 -1.1616 -1.9151
H -1.3339 2.6026 -1.9363
H 2.7540 -2.5503 -0.9747
C -0.2303 -0.2394 0.6523
C -1.9720 2.5394 -1.0640
H -2.8029 3.2261 -1.0047

Frequencies (harmonic, cm-1): 46, 71, 91, 122, 151, 198, 232, 314, 340, 364, 390, 434, 453, 520, 634, 658, 715, 766, 805, 834, 865, 946, 959, 972, 985, 1000, 1014, 1041, 1083, 1188, 1232, 1281, 1314, 1324, 1385, 1446, 1454, 1479, 1619, 1648, 1668, 1692, 1810, 3146, 3158, 3160, 3211, 3232, 3252, 3260, 3416
Zero-point energy: 3.929 eV
Entropy at 298.15 K (vibrations below 60 cm^-1 counted as 60): 432.1 J/(mol K)
Rotational constants (GHz): 1.363, 0.872, 0.546

## CC(=O)c1ccc(Cl)[nH]1, C6H6ClNO

15
CC(=O)c1ccc(Cl)[nH]1
H 1.9502 0.6808 -1.0242
H -1.0795 -1.9070 -2.3688
O 1.4254 1.5412 1.2619
C 0.4171 0.8612 1.1583
C -0.8346 -0.7602 -0.4572
N 1.1072 0.1335 -1.0668
H -1.7101 -1.0073 0.1178
C 0.6903 -0.6551 -2.0836
H -0.7400 -0.2448 2.5788
H -0.3083 1.4081 3.0772
Cl 1.6168 -0.8129 -3.5035
C -0.5154 -1.2335 -1.7499
C 0.1838 0.0843 -0.0540
C -0.6196 0.7853 2.2451
H -1.5834 1.1264 1.8687

Frequencies (harmonic, cm-1): 51, 95, 137, 140, 260, 284, 366, 504, 516, 544, 581, 638, 645, 684, 789, 870, 938, 972, 997, 1048, 1058, 1106, 1212, 1256, 1342, 1396, 1446, 1459, 1477, 1485, 1485, 1594, 1719, 3051, 3123, 3168, 3254, 3276, 3648
Zero-point energy: 3.014 eV
Entropy at 298.15 K (vibrations below 60 cm^-1 counted as 60): 388.3 J/(mol K)
Rotational constants (GHz): 3.733, 0.758, 0.632